**Calculated conformers (isolated molecules, atoms numbered as in the SMILES, hydrogens last, ±0.004 eV)**

**OCCc1ccc(Cl)c(/C=C/c2cccc3ncccc23)n1**

| conformer | shape | relative energy (eV) |
| --- | --- | --- |
| 1 | H23-O1-C2-C3 -58°; O1-C2-C3-C4 67°; C2-C3-C4-C5 165°; C7-C9-C10-C11 -168°; C10-C11-C12-C13 -30°; hydrogen bond O1-H···N22 2.03 Å | 0.000 |
| 2 | H23-O1-C2-C3 45°; O1-C2-C3-C4 -68°; C2-C3-C4-C5 -130°; C7-C9-C10-C11 -174°; C10-C11-C12-C13 -32°; hydrogen bond O1-H···N22 1.95 Å | 0.001 |
| 3 | H23-O1-C2-C3 55°; O1-C2-C3-C4 -69°; C2-C3-C4-C5 -156°; C7-C9-C10-C11 176°; C10-C11-C12-C13 -27°; hydrogen bond O1-H···N22 2.03 Å | 0.016 |

**OCCc1ccc(Cl)c(/C=C\c2cccc3ncccc23)n1**

| conformer | shape | relative energy (eV) |
| --- | --- | --- |
| 1 | H23-O1-C2-C3 156°; O1-C2-C3-C4 -66°; C2-C3-C4-C5 115°; C7-C9-C10-C11 -138°; C10-C11-C12-C13 -128°; hydrogen bond O1-H···N17 2.29 Å | 0.000 |
| 2 | H23-O1-C2-C3 -60°; O1-C2-C3-C4 70°; C2-C3-C4-C5 149°; C7-C9-C10-C11 -144°; C10-C11-C12-C13 -131°; hydrogen bond O1-H···N22 2.08 Å | 0.016 |
| 3 | H23-O1-C2-C3 52°; O1-C2-C3-C4 -72°; C2-C3-C4-C5 -139°; C7-C9-C10-C11 -144°; C10-C11-C12-C13 -127°; hydrogen bond O1-H···N22 2.06 Å | 0.030 |
| 4 | H23-O1-C2-C3 78°; O1-C2-C3-C4 -169°; C2-C3-C4-C5 -106°; C7-C9-C10-C11 159°; C10-C11-C12-C13 -99°; hydrogen bond O1-H···N17 2.29 Å | 0.073 |
| 5 | H23-O1-C2-C3 46°; O1-C2-C3-C4 -69°; C2-C3-C4-C5 -131°; C7-C9-C10-C11 56°; C10-C11-C12-C13 -130°; hydrogen bond O1-H···N22 2.00 Å | 0.110 |

**OCCc1ccc(F)c2ccccc12**

| conformer | shape | relative energy (eV) |
| --- | --- | --- |
| 1 | H15-O1-C2-C3 57°; O1-C2-C3-C4 -63°; C2-C3-C4-C5 97° | 0.000 |
| 2 | H15-O1-C2-C3 -177°; O1-C2-C3-C4 -178°; C2-C3-C4-C5 -99° | 0.043 |
| 3 | H15-O1-C2-C3 -171°; O1-C2-C3-C4 67°; C2-C3-C4-C5 -97° | 0.067 |
| 4 | H15-O1-C2-C3 -51°; O1-C2-C3-C4 67°; C2-C3-C4-C5 12° | 0.080 |
| 5 | H15-O1-C2-C3 180°; O1-C2-C3-C4 180°; C2-C3-C4-C5 0° | 0.096 |

**OCCc1ccc(F)nc1**

| conformer | shape | relative energy (eV) |
| --- | --- | --- |
| 1 | H11-O1-C2-C3 64°; O1-C2-C3-C4 -64°; C2-C3-C4-C5 -85° | 0.000 |
| 2 | H11-O1-C2-C3 -174°; O1-C2-C3-C4 67°; C2-C3-C4-C5 -75° | 0.007 |

**OCCc1ccc(N[C@H](CO)[C@H]2CCCOC2)cc1**

| conformer | shape | relative energy (eV) |
| --- | --- | --- |
| 1 | H20-O1-C2-C3 -59°; O1-C2-C3-C4 62°; C2-C3-C4-C5 -91°; C6-C7-N8-C9 -143°; C7-N8-C9-C10 -170°; C9 on C12 equatorial | 0.000 |
| 2 | H20-O1-C2-C3 64°; O1-C2-C3-C4 177°; C2-C3-C4-C5 -91°; C6-C7-N8-C9 -156°; C7-N8-C9-C10 -168°; C9 on C12 equatorial | 0.057 |
| 3 | H20-O1-C2-C3 -172°; O1-C2-C3-C4 68°; C2-C3-C4-C5 -83°; C6-C7-N8-C9 -36°; C7-N8-C9-C10 -65°; C9 on C12 equatorial | 0.062 |
| 4 | H20-O1-C2-C3 61°; O1-C2-C3-C4 177°; C2-C3-C4-C5 -92°; C6-C7-N8-C9 -151°; C7-N8-C9-C10 -175°; C9 on C12 equatorial | 0.106 |
| 5 | H20-O1-C2-C3 63°; O1-C2-C3-C4 177°; C2-C3-C4-C5 -88°; C6-C7-N8-C9 -159°; C7-N8-C9-C10 -93°; C9 on C12 equatorial | 0.119 |

**OCCc1ccc(N[C@H](CO)[C@@H]2CCCOC2)cc1**

| conformer | shape | relative energy (eV) |
| --- | --- | --- |
| 1 | H20-O1-C2-C3 56°; O1-C2-C3-C4 -61°; C2-C3-C4-C5 93°; C6-C7-N8-C9 146°; C7-N8-C9-C10 -107°; C9 on C12 equatorial | 0.000 |
| 2 | H20-O1-C2-C3 -59°; O1-C2-C3-C4 61°; C2-C3-C4-C5 84°; C6-C7-N8-C9 152°; C7-N8-C9-C10 -59°; C9 on C12 equatorial | 0.016 |
| 3 | H20-O1-C2-C3 63°; O1-C2-C3-C4 177°; C2-C3-C4-C5 -89°; C6-C7-N8-C9 26°; C7-N8-C9-C10 -168°; C9 on C12 equatorial | 0.024 |
| 4 | H20-O1-C2-C3 -58°; O1-C2-C3-C4 61°; C2-C3-C4-C5 82°; C6-C7-N8-C9 152°; C7-N8-C9-C10 -66°; C9 on C12 equatorial | 0.046 |
| 5 | H20-O1-C2-C3 -172°; O1-C2-C3-C4 68°; C2-C3-C4-C5 -80°; C6-C7-N8-C9 -18°; C7-N8-C9-C10 -83°; C9 on C12 equatorial | 0.112 |